## Bonds broken and formed (calculated, gas phase, 298.15 K, bond dissociation enthalpies in kJ/mol, from a machine-learned potential, ±2 kJ/mol)

CC1CCC(C(N)=O)C1 + F (hydrogen fluoride) -> CF (fluoromethane) + NC(=O)C1CCCC1 (carbamoylcyclopentane)
Broken: C-C in CC1CCC(C(N)=O)C1 365.2, F-H in F (hydrogen fluoride) 570.3
Formed: C-F in CF (fluoromethane) 461.5, C-H in NC(=O)C1CCCC1 (carbamoylcyclopentane) 406.2
ΔH = 935.5 - 867.7 = 67.8 kJ/mol

CC(C)CC(C)CN + N (ammonia) -> CC(C)N + CC(C)CN
Broken: C-C in CC(C)CC(C)CN 363.6, N-H in N (ammonia) 448.6
Formed: C-N in CC(C)N 359.6, C-H in CC(C)CN 424.9
ΔH = 812.2 - 784.5 = 27.7 kJ/mol

Fc1cccc(Br)n1 + Br (hydrogen bromide) -> Brc1cccc(Br)n1 + F (hydrogen fluoride)
Broken: C-F in Fc1cccc(Br)n1 528.7, Br-H in Br (hydrogen bromide) 364.7
Formed: C-Br in Brc1cccc(Br)n1 325.0, F-H in F (hydrogen fluoride) 570.3
ΔH = 893.4 - 895.3 = -1.9 kJ/mol